# Calculated conformers (isolated molecules, atoms numbered as in the SMILES, hydrogens last, from a machine-learned potential, ±0.1 kcal/mol)

## CP(C)c1ccc(CF)s1

conformer  shape                                energy above the lowest (kcal/mol)
1          C1-P2-C4-C5 129°; C6-C7-C8-F9 -100°  0.00
2          C1-P2-C4-C5 129°; C6-C7-C8-F9 0°     1.17
3          C1-P2-C4-C5 50°; C6-C7-C8-F9 1°      2.55
4          C1-P2-C4-C5 -4°; C6-C7-C8-F9 -9°     2.56

## CP(C)c1ccc(N)s1

conformer  shape                                energy above the lowest (kcal/mol)
1          C1-P2-C4-C5 129°; C6-C7-N8-H18 148°  0.00
2          C1-P2-C4-C5 54°; C6-C7-N8-H18 149°   1.78

## CP(C)c1ccc(O)s1

conformer  shape                                energy above the lowest (kcal/mol)
1          C1-P2-C4-C5 -130°; C6-C7-O8-H18 0°   0.00
2          C1-P2-C4-C5 130°; C6-C7-O8-H18 177°  0.20
3          C1-P2-C4-C5 51°; C6-C7-O8-H18 1°     1.83
4          C1-P2-C4-C5 50°; C6-C7-O8-H18 180°   1.89